Electron affinities of radicals (calculated, isolated molecules, 298.15 K, ±0.5 kcal/mol)

radical,anion,electron affinity (kcal/mol)
CC#CC(C)[CH]C=O,CC#CC(C)[CH-]C=O,44.6
C=CCCN(C)C(=O)[CH]OC(F)(F)F,C=CCCN(C)C(=O)[CH-]OC(F)(F)F,46.6
[CH2]C(=O)c1cocc1C#N,[CH2-]C(=O)c1cocc1C#N,55.5